Computed torsional energies (isolated molecules, the rest relaxed at each angle, atoms numbered as in the SMILES, hydrogens last, ±0.1 kcal/mol)

C=C[C@@H](C#CC)N=C=O:

| C2-C3-N7-C8 angle (degrees) | torsional energy (kcal/mol) |
| --- | --- |
| 0 | 0.7 |
| 15 | 0.8 |
| 30 | 0.8 |
| 45 | 0.8 |
| 60 | 0.9 |
| 75 | 1.0 |
| 90 | 1.1 |
| 105 | 1.2 |
| 120 | 1.2 |
| 135 | 1.1 |
| 150 | 1.0 |
| 165 | 0.9 |
| 180 | 0.7 |
| 195 | 0.5 |
| 210 | 0.3 |
| 225 | 0.1 |
| 240 | 0.0 |
| 255 | 0.0 |
| 270 | 0.0 |
| 285 | 0.1 |
| 300 | 0.2 |
| 315 | 0.4 |
| 330 | 0.5 |
| 345 | 0.7 |

O=C1CCC[C@@H]1C1CC1:

| C5-C6-C7-C8 angle (degrees) | torsional energy (kcal/mol) |
| --- | --- |
| 0 | 1.2 |
| 15 | 1.8 |
| 30 | 2.1 |
| 45 | 1.7 |
| 60 | 0.8 |
| 75 | 0.1 |
| 90 | 0.0 |
| 105 | 0.7 |
| 120 | 2.0 |
| 135 | 3.0 |
| 150 | 3.0 |
| 165 | 2.0 |
| 180 | 0.9 |
| 195 | 0.4 |
| 210 | 0.5 |
| 225 | 1.3 |
| 240 | 2.6 |
| 255 | 3.6 |
| 270 | 3.4 |
| 285 | 2.2 |
| 300 | 1.0 |
| 315 | 0.3 |
| 330 | 0.4 |
| 345 | 0.7 |

COC(=O)/C=C(/C)[SiH3]:

| C1-O2-C3-O4 angle (degrees) | torsional energy (kcal/mol) |
| --- | --- |
| 0 | 0.0 |
| 15 | 0.8 |
| 30 | 3.0 |
| 45 | 6.1 |
| 60 | 9.3 |
| 75 | 11.8 |
| 90 | 13.0 |
| 105 | 12.8 |
| 120 | 11.8 |
| 135 | 10.6 |
| 150 | 9.0 |
| 165 | 8.1 |
| 180 | 7.7 |
| 195 | 8.1 |
| 210 | 9.0 |
| 225 | 10.6 |
| 240 | 11.8 |
| 255 | 12.8 |
| 270 | 13.0 |
| 285 | 11.8 |
| 300 | 9.3 |
| 315 | 6.1 |
| 330 | 3.0 |
| 345 | 0.8 |